## Dissociation curves (computed, isolated molecules, molecules kept rigid in the shapes that they have in contact, zero with the same shapes far apart, ±0.4 kJ/mol)

### CC(=O)OCCl and CC#N, Cl···C

distance (Å): energy (kJ/mol)
3.19: -13.1
3.39: -19.7
3.59: -21.2
3.79: -20.4
3.99: -18.5
4.29: -15.3
4.59: -12.4
5.09: -8.6
5.59: -6.0
6.59: -2.9
7.59: -1.6
9.59: -0.6

### O[C@@H]([SiH3])CCl and C1CCOC1, H···O

1.40: -7.2
1.60: -30.8
1.80: -35.7
2.00: -33.3
2.20: -28.4
2.50: -20.8
2.80: -14.7
3.30: -8.1
3.80: -4.6
4.80: -1.7
5.80: -0.7
7.80: -0.1

### CSC(=O)C[SiH3] and CNC, Si···N

2.66: -17.7
2.86: -25.6
3.06: -27.5
3.26: -26.3
3.46: -23.7
3.76: -19.0
4.06: -14.6
4.56: -8.9
5.06: -5.2
6.06: -1.8
7.06: -0.7
9.06: -0.2

### C=CC(=O)CBr and CC(C)=O, Br···C

3.19: -17.7
3.39: -28.7
3.59: -31.2
3.79: -29.7
3.99: -26.6
4.29: -21.3
4.59: -16.7
5.09: -11.1
5.59: -7.5
6.59: -3.9
7.59: -2.3
9.59: -1.1

### C=C(C)S and CF, S···C

3.29: -6.7
3.49: -12.9
3.69: -14.3
3.89: -13.5
4.09: -11.9
4.39: -9.2
4.69: -6.9
5.19: -4.2
5.69: -2.6
6.69: -1.1
7.69: -0.5
9.69: -0.2

### N#CCC(N)=S and CC(C)=O, H···O

1.47: -15.9
1.67: -35.9
1.87: -40.1
2.07: -37.8
2.27: -33.2
2.57: -25.7
2.87: -19.4
3.37: -12.2
3.87: -7.9
4.87: -3.7
5.87: -2.0
7.87: -0.8